Calculated conformers (gas phase, atoms numbered as in the SMILES, hydrogens last, machine-learned potential, ±0.004 eV):

**CN(c1c[nH]cn1)[C@H]1SCC[C@H]2C[C@@H](OC(F)(F)F)S[C@H]21**

conformer	shape	ΔE (eV)
1	C1-N2-C3-C4 11°; C1-N2-C8-S9 -58°; C13-C14-O15-C16 -152°; C14-O15-C16-F17 67°; N2 on C8 equatorial; C13 on C12 equatorial; S20 on C21 axial	0.000
2	C1-N2-C3-C4 -9°; C1-N2-C8-S9 -45°; C13-C14-O15-C16 -120°; C14-O15-C16-F17 60°; N2 on C8 equatorial; C13 on C12 equatorial; S20 on C21 axial	0.013
3	C1-N2-C3-C4 11°; C1-N2-C8-S9 -58°; C13-C14-O15-C16 -105°; C14-O15-C16-F17 57°; N2 on C8 equatorial; C13 on C12 equatorial; S20 on C21 axial	0.024
4	C1-N2-C3-C4 -163°; C1-N2-C8-S9 147°; C13-C14-O15-C16 -104°; C14-O15-C16-F17 57°; N2 on C8 equatorial; C13 on C12 equatorial; S20 on C21 axial	0.149
5	C1-N2-C3-C4 -163°; C1-N2-C8-S9 -60°; C13-C14-O15-C16 -105°; C14-O15-C16-F17 177°; N2 on C8 equatorial; C13 on C12 equatorial; S20 on C21 axial	0.150

**CN(c1c[nH]cn1)[C@H]1SCC[C@H]2C[C@@H](OC(F)(F)F)S[C@@H]21**

conformer	shape	ΔE (eV)
1	C1-N2-C3-C4 -7°; C1-N2-C8-S9 -61°; C13-C14-O15-C16 -152°; C14-O15-C16-F17 -55°; N2 on C8 equatorial; C13 on C12 equatorial; S20 on C21 equatorial	0.000
2	C1-N2-C3-C4 5°; C1-N2-C8-S9 -76°; C13-C14-O15-C16 -152°; C14-O15-C16-F17 65°; N2 on C8 equatorial; C13 on C12 equatorial; S20 on C21 equatorial	0.054
3	C1-N2-C3-C4 4°; C1-N2-C8-S9 80°; C13-C14-O15-C16 -153°; C14-O15-C16-F17 66°; N2 on C8 equatorial; C13 on C12 equatorial; S20 on C21 equatorial	0.066
4	C1-N2-C3-C4 5°; C1-N2-C8-S9 -76°; C13-C14-O15-C16 -99°; C14-O15-C16-F17 176°; N2 on C8 equatorial; C13 on C12 equatorial; S20 on C21 equatorial	0.093
5	C1-N2-C3-C4 -165°; C1-N2-C8-S9 -76°; C13-C14-O15-C16 -153°; C14-O15-C16-F17 -55°; N2 on C8 equatorial; C13 on C12 equatorial; S20 on C21 equatorial	0.150